Tautomers, computed (isolated molecules, 298.15 K, ±0.02 eV)

tautomer A: tautomer B, ΔH (A to B) (eV), ΔG (A to B) (eV)
- CC(C)C(NC(=O)c1ccccc1)C(C)(C)C: CC(C)C(N=C(O)c1ccccc1)C(C)(C)C, 0.577, 0.579
- C=C(O)Cc1ccc([N+](=O)[O-])cc1: CC(=O)Cc1ccc([N+](=O)[O-])cc1, -0.466, -0.492
- C=C(O)Cc1ccc([N+](=O)[O-])cc1: CC(O)=Cc1ccc([N+](=O)[O-])cc1, -0.178, -0.173
- CC(=O)C(Br)CCBr: CC(O)=C(Br)CCBr, 0.462, 0.475
- CC(=O)C(Br)CCBr: C=C(O)C(Br)CCBr, 0.470, 0.499
- NCCOC(=O)Cc1ccccc1: NCCOC(O)=Cc1ccccc1, 0.877, 0.905
- CC(=O)Oc1ccc2cc(C3CC3)oc2c1: C=C(O)Oc1ccc2cc(C3CC3)oc2c1, 1.077, 1.098
- ONc1ccc2nc[nH]c2c1: ONc1ccc2[nH]cnc2c1, 0.035, 0.031